## Calculated bond dissociation enthalpy by substituent (gas phase, 298.15 K, ±0.5 kcal/mol)

substituent: molecule, product, bond dissociation enthalpy (kcal/mol)
nitro: CSCNS(=O)(=O)c1cccc([N+](=O)[O-])c1, CS[CH]NS(=O)(=O)c1cccc([N+](=O)[O-])c1 + [H], 91.0
tert-butyl: CSCNS(=O)(=O)c1cccc(C(C)(C)C)c1, CS[CH]NS(=O)(=O)c1cccc(C(C)(C)C)c1 + [H], 91.2
chloro: CSCNS(=O)(=O)c1cccc(Cl)c1, CS[CH]NS(=O)(=O)c1cccc(Cl)c1 + [H], 91.4
fluoro: CSCNS(=O)(=O)c1cccc(F)c1, CS[CH]NS(=O)(=O)c1cccc(F)c1 + [H], 91.4
bromo: CSCNS(=O)(=O)c1cccc(Br)c1, CS[CH]NS(=O)(=O)c1cccc(Br)c1 + [H], 91.6
methylsulfonyl: CSCNS(=O)(=O)c1cccc(S(C)(=O)=O)c1, CS[CH]NS(=O)(=O)c1cccc(S(C)(=O)=O)c1 + [H], 91.6
formyl: CSCNS(=O)(=O)c1cccc(C=O)c1, CS[CH]NS(=O)(=O)c1cccc(C=O)c1 + [H], 92.5
hydroxy: CSCNS(=O)(=O)c1cccc(O)c1, CS[CH]NS(=O)(=O)c1cccc(O)c1 + [H], 92.6

tert-butyl: CC(C)(C)c1ccccc1C(N)=O, CC(C)(C)c1c[c]ccc1C(N)=O + [H], 112.5
isopropyl: CC(C)c1ccccc1C(N)=O, CC(C)c1c[c]ccc1C(N)=O + [H], 112.5
ethyl: CCc1ccccc1C(N)=O, CCc1c[c]ccc1C(N)=O + [H], 112.6
methyl: Cc1ccccc1C(N)=O, Cc1c[c]ccc1C(N)=O + [H], 112.7
methoxy: COc1ccccc1C(N)=O, COc1c[c]ccc1C(N)=O + [H], 112.7
ethynyl: C#Cc1ccccc1C(N)=O, C#Cc1c[c]ccc1C(N)=O + [H], 113.2
methoxycarbonyl: COC(=O)c1ccccc1C(N)=O, COC(=O)c1c[c]ccc1C(N)=O + [H], 113.2
fluoro: NC(=O)c1ccccc1F, NC(=O)c1cc[c]cc1F + [H], 113.3

vinyl: C=CCC(N)C#N, [CH2]C=C + N#C[CH]N, 60.4
dimethylamino: CN(C)CC(N)C#N, [CH2]N(C)C + N#C[CH]N, 66.1
dihydroxyboryl: N#CC(N)CB(O)O, N#C[CH]N + [CH2]B(O)O, 70.4
trifluoromethoxy: N#CC(N)COC(F)(F)F, N#C[CH]N + [CH2]OC(F)(F)F, 73.3
trifluoromethyl: N#CC(N)CC(F)(F)F, N#C[CH]N + [CH2]C(F)(F)F, 73.7
ethyl: CCCC(N)C#N, [CH2]CC + N#C[CH]N, 74.5
cyanomethyl: N#CCCC(N)C#N, [CH2]CC#N + N#C[CH]N, 75.2
allyl: C=CCCC(N)C#N, [CH2]CC=C + N#C[CH]N, 75.3